**Conformers of NC[C@@]1(NC(=O)[C@H]2C[C@@H]2NO)CC[C@@H]2CNCC[C@@H]2C1, computed (isolated molecules, atoms numbered as in the SMILES, hydrogens last, from a machine-learned potential, ±0.1 kcal/mol)**

| conformer | shape | relative energy (kcal/mol) |
| --- | --- | --- |
| 1 | H21-N1-C2-C3 74°; N1-C2-C3-N4 -55°; C2-C3-N4-C5 -61°; C3-N4-C5-O6 4°; N4-C5-C7-C8 147°; C2 on C3 axial; N4 on C3 equatorial; C15 on C14 axial; C18 on C19 equatorial; C13 on C14 equatorial; C20 on C19 axial | 0.00 |
| 2 | H21-N1-C2-C3 170°; N1-C2-C3-N4 -57°; C2-C3-N4-C5 -169°; C3-N4-C5-O6 5°; N4-C5-C7-C8 147° | 4.46 |
| 3 | H21-N1-C2-C3 77°; N1-C2-C3-N4 -51°; C2-C3-N4-C5 -56°; C3-N4-C5-O6 -5°; N4-C5-C7-C8 154° | 5.60 |
| 4 | H21-N1-C2-C3 180°; N1-C2-C3-N4 70°; C2-C3-N4-C5 180°; C3-N4-C5-O6 -178°; N4-C5-C7-C8 145°; C2 on C3 axial; N4 on C3 equatorial; C15 on C14 axial; C18 on C19 equatorial; C13 on C14 equatorial; C20 on C19 axial | 6.50 |
| 5 | H21-N1-C2-C3 155°; N1-C2-C3-N4 -62°; C2-C3-N4-C5 -64°; C3-N4-C5-O6 -14°; N4-C5-C7-C8 153° | 6.66 |